Enthalpies of isomers, computed (gas phase, 298.15 K, ±0.9 kJ/mol)

**C5H8BrNOS**

| isomer | relative enthalpy (kJ/mol) |
| --- | --- |
| C[S@@](=O)[C@H](Br)CCC#N | 3.2 |
| C[S@@](=O)[C@@H](Br)CCC#N | 0.0 |

**C9H17NO2**

| isomer | relative enthalpy (kJ/mol) |
| --- | --- |
| CC(C)(C)[C@@H]1C[C@@H](CN)OC1=O | 2.2 |
| CC(C)(C)[C@@H]1C[C@H](CN)OC1=O | 0.0 |

**C11H8N6O2**

| isomer | relative enthalpy (kJ/mol) |
| --- | --- |
| O/N=C\c1c2cnccc2nc2c(NO)nncc12 | 2.1 |
| O/N=C/c1c2cnccc2nc2c(NO)nncc12 | 0.0 |